Electron affinities of radicals, calculated (gas phase, 298.15 K, ±2 kJ/mol)

radical: anion; electron affinity (kJ/mol)
CC(C)[CH]C(=O)ON=CS(C)(=O)=O: CC(C)[CH-]C(=O)ON=CS(C)(=O)=O; 236
[CH2]S(=O)(=O)C=NOC(=O)CC(C)C: [CH2-]S(=O)(=O)C=NOC(=O)CC(C)C; 267